# Computed enthalpies of homolysis (isolated molecules, 298.15 K, from a machine-learned potential, ±0.5 kcal/mol)

## C1COC2CCOC2C1

bond: radicals formed, enthalpy of homolysis (kcal/mol)
- C-H: [CH]1COC2CCOC2C1 + [H], 100.4
- C-H: [CH]1CCC2OCCC2O1 + [H], 96.3
- C-H: C1CO[C]2CCOC2C1 + [H], 98.5
- C-H: [CH]1COC2CCCOC12 + [H], 100.3
- C-H: [CH]1CC2OCCCC2O1 + [H], 94.1
- C-H: C1COC2CCO[C]2C1 + [H], 93.5
- C-H: [CH]1CCOC2CCOC12 + [H], 99.9

## C1COC2CCSC2C1

- C-H: [CH]1COC2CCSC2C1 + [H], 101.1
- C-H: [CH]1CCC2SCCC2O1 + [H], 96.3
- C-H: C1CO[C]2CCSC2C1 + [H], 95.8
- C-H: [CH]1CSC2CCCOC12 + [H], 101.2
- C-H: [CH]1CC2OCCCC2S1 + [H], 92.5
- C-H: C1COC2CCS[C]2C1 + [H], 91.2
- C-H: [CH]1CCOC2CCSC12 + [H], 97.6

## C1COC2CNC2C1

- C-H: [CH]1COC2CNC2C1 + [H], 99.6
- C-H: [CH]1CCC2NCC2O1 + [H], 96.8
- C-H: C1CO[C]2CNC2C1 + [H], 97.3
- C-H: [CH]1NC2CCCOC12 + [H], 94.8
- N-H: C1COC2C[N]C2C1 + [H], 94.5
- C-H: C1COC2CN[C]2C1 + [H], 93.6
- C-H: [CH]1CCOC2CNC12 + [H], 98.4

## C1COC2COCC2C1

- C-H: [CH]1COC2COCC2C1 + [H], 99.9
- C-H: [CH]1CCC2COCC2O1 + [H], 96.5
- C-H: C1CO[C]2COCC2C1 + [H], 97.4
- C-H: [CH]1OCC2CCCOC12 + [H], 93.7
- C-H: [CH]1OCC2OCCCC12 + [H], 93.9
- C-H: C1COC2COC[C]2C1 + [H], 98.1
- C-H: [CH]1CCOC2COCC12 + [H], 97.7

## C1COC2CSCOC2C1

- C-H: [CH]1COC2CSCOC2C1 + [H], 100.2
- C-H: [CH]1CCC2OCSCC2O1 + [H], 96.7
- C-H: C1CO[C]2CSCOC2C1 + [H], 95.1
- C-H: [CH]1SCOC2CCCOC12 + [H], 95.2
- C-H: [CH]1OC2CCCOC2CS1 + [H], 95.0
- C-H: C1COC2CSCO[C]2C1 + [H], 96.8
- C-H: [CH]1CCOC2CSCOC12 + [H], 100.3

## C1COC2NCC2C1

- C-H: [CH]1COC2NCC2C1 + [H], 97.7
- C-H: [CH]1CCC2CNC2O1 + [H], 94.4
- C-H: C1CO[C]2NCC2C1 + [H], 96.8
- N-H: C1COC2[N]CC2C1 + [H], 97.5
- C-H: [CH]1NC2OCCCC12 + [H], 94.3
- C-H: C1COC2NC[C]2C1 + [H], 101.3
- C-H: [CH]1CCOC2NCC12 + [H], 96.7

## C1COC2NCNC2C1

- C-H: [CH]1COC2NCNC2C1 + [H], 99.8
- C-H: [CH]1CCC2NCNC2O1 + [H], 95.9
- C-H: C1CO[C]2NCNC2C1 + [H], 95.5
- N-H: C1COC2[N]CNC2C1 + [H], 96.8
- C-H: [CH]1NC2CCCOC2N1 + [H], 89.9
- N-H: C1COC2NC[N]C2C1 + [H], 90.6
- C-H: C1COC2NCN[C]2C1 + [H], 92.2
- C-H: [CH]1CCOC2NCNC12 + [H], 99.4

## C1COC2NCOC2C1

- C-H: [CH]1COC2NCOC2C1 + [H], 100.2
- C-H: [CH]1CCC2OCNC2O1 + [H], 96.2
- C-H: C1CO[C]2NCOC2C1 + [H], 96.2
- N-H: C1COC2[N]COC2C1 + [H], 95.8
- C-H: [CH]1NC2OCCCC2O1 + [H], 91.9
- C-H: C1COC2NCO[C]2C1 + [H], 94.8
- C-H: [CH]1CCOC2NCOC12 + [H], 99.7